Calculated reaction enthalpies from bond strengths (isolated molecules, 298.15 K, bond dissociation enthalpies in kcal/mol, from a machine-learned potential, ±0.6 kcal/mol):

O=C(Oc1ccccc1)C(=O)[N+](=O)[O-] + methane, C -> CC(=O)C(=O)Oc1ccccc1 + O=[NH+][O-]; broken C-N in O=C(Oc1ccccc1)C(=O)[N+](=O)[O-] 45.6, C-H in methane, C 104.7; formed C-C in CC(=O)C(=O)Oc1ccccc1 86.1, N-H in O=[NH+][O-] 70.4; ΔH 150.3 - 156.5 = -6.2 kcal/mol